**Conformers (calculated, isolated molecules, atoms numbered as in the SMILES, hydrogens last, ±0.1 kcal/mol)**

C1C[C@@H]2CCSC[C@@]23SCC[C@@H]3C1

conformer  shape                    relative energy (kcal/mol)
1          differs in other angles  0.00
2          differs in other angles  2.83
3          differs in other angles  7.35

C1C[C@@H]2CCSC[C@@]23SCC[C@H]3C1

conformer  shape                                                                                                                                  relative energy (kcal/mol)
1          C4 on C3 axial; C7 on C8 equatorial; S9 on C8 axial; C11 on C12 equatorial; C2 on C3 equatorial; S9 on C8 equatorial; C12 on C8 axial  0.00
2          differs in other angles                                                                                                                3.89
3          differs in other angles                                                                                                                6.15
4          differs in other angles                                                                                                                6.36

C1C[C@@H]2CCSC[C@]23SCC[C@@H]3C1

conformer  shape                    relative energy (kcal/mol)
1          differs in other angles  0.00
2          differs in other angles  3.11

C[C@@H](O)CCC(C)(C)C

conformer  shape                                                                      relative energy (kcal/mol)
1          C1-C2-O3-H14 -57°; C1-C2-C4-C5 177°; C2-C4-C5-C6 -178°; C4-C5-C6-C7 -179°  0.00
2          C1-C2-O3-H14 178°; C1-C2-C4-C5 65°; C2-C4-C5-C6 175°; C4-C5-C6-C7 178°     0.37
3          C1-C2-O3-H14 -54°; C1-C2-C4-C5 65°; C2-C4-C5-C6 174°; C4-C5-C6-C7 -62°     0.45
4          C1-C2-O3-H14 -177°; C1-C2-C4-C5 -59°; C2-C4-C5-C6 -175°; C4-C5-C6-C7 179°  0.89